Calculated bonds broken and formed (gas phase, 298.15 K, bond dissociation enthalpies in kcal/mol, machine-learned potential, ±0.6 kcal/mol)

[N-]=[N+]=CC1CC([N+](=O)[O-])CO1 + chlorine, ClCl → [N-]=[N+]=CC1OCC([N+](=O)[O-])C1Cl + hydrogen chloride, Cl; broken C-H in [N-]=[N+]=CC1CC([N+](=O)[O-])CO1 99.1, Cl-Cl in chlorine, ClCl 57.8; formed C-Cl in [N-]=[N+]=CC1OCC([N+](=O)[O-])C1Cl 80.5, H-Cl in hydrogen chloride, Cl 103.0; ΔH 156.9 - 183.5 = -26.6 kcal/mol